# Conformers of C[C@H]1[C@@H](Oc2cocc2N)CCC[C@@H]1C(C)(C)C (computed, isolated molecules, atoms numbered as in the SMILES, hydrogens last, ±0.4 kJ/mol)

{"conformer": "1", "shape": "C2-C3-O4-C5 -160°; C3-O4-C5-C6 7°; C8-C9-N10-H26 159°; C13-C14-C15-C16 -81°; C1 on C2 equatorial; O4 on C3 axial; C15 on C14 equatorial", "relative_energy_kj_per_mol": 0.0}
{"conformer": "2", "shape": "C2-C3-O4-C5 -157°; C3-O4-C5-C6 0°; C8-C9-N10-H26 -36°; C13-C14-C15-C16 -81°; C1 on C2 equatorial; O4 on C3 axial; C15 on C14 equatorial", "relative_energy_kj_per_mol": 0.3}
{"conformer": "3", "shape": "C2-C3-O4-C5 -75°; C3-O4-C5-C6 -21°; C8-C9-N10-H26 -159°; C13-C14-C15-C16 -71°", "relative_energy_kj_per_mol": 5.7}
{"conformer": "4", "shape": "C2-C3-O4-C5 -73°; C3-O4-C5-C6 110°; C8-C9-N10-H26 22°; C13-C14-C15-C16 -72°", "relative_energy_kj_per_mol": 5.8}
{"conformer": "5", "shape": "C2-C3-O4-C5 -162°; C3-O4-C5-C6 5°; C8-C9-N10-H26 35°; C13-C14-C15-C16 50°", "relative_energy_kj_per_mol": 7.6}